## Geometry of C=C(/C=C/c1ccc(OC)cc1)S(C)(=O)=O, C12H14O3S, calculated (isolated molecules, Å, at the energy minimum)

30
C12H14O3S
C 1.054 1.405 -2.429
C -1.903 -1.391 2.316
C -2.446 -1.169 3.520
H 3.089 2.375 -4.039
C -0.601 -3.743 1.634
H -0.284 -3.854 2.667
C 1.605 2.478 -0.340
H 1.672 3.441 -4.205
H -2.312 -0.212 4.006
C -1.082 -0.410 1.615
C 1.719 2.408 -1.733
H 3.290 4.139 -3.976
H 0.778 1.628 1.420
O -2.596 -2.838 0.240
H 0.093 -3.127 1.070
C 0.149 0.540 -0.337
O -3.040 -3.735 2.508
H -1.023 -1.276 -0.291
H -0.234 -0.296 -2.269
O 2.503 3.355 -2.306
S -2.202 -2.997 1.610
H 2.139 3.259 0.181
H -0.723 -4.715 1.162
H 1.124 1.325 -3.502
H -3.036 -1.928 4.011
H -0.805 0.439 2.230
C 2.637 3.313 -3.714
C 0.283 0.483 -1.723
C 0.835 1.560 0.342
C -0.684 -0.457 0.331

Rotational constants (GHz): 1.545, 0.170, 0.160